Calculated proton affinities (gas phase, 298.15 K, ±2 kJ/mol)

**CN(C)CC(C)(C)S**

| ion formed | atom | proton affinity (kJ/mol) |
| --- | --- | --- |
| C[NH+](C)CC(C)(C)S | N | 965.1 |

**CS(=O)CO[SiH2]C1CO1**

| ion formed | atom | proton affinity (kJ/mol) |
| --- | --- | --- |
| CS(=[OH+])CO[SiH2]C1CO1 | O | 933.1 |

**C#Cc1ccc(C(=O)O)o1**

| ion formed | atom | proton affinity (kJ/mol) |
| --- | --- | --- |
| C#Cc1ccc(C(O)=[OH+])o1 | O | 837.6 |

**O=C=C(O)CF**

| ion formed | atom | proton affinity (kJ/mol) |
| --- | --- | --- |
| O=C=C([OH2+])CF | O | 704.1 |
| OC(=C=[OH+])CF | O | 663.1 |

**Fc1nc(-c2ccccc2)co1**

| ion formed | atom | proton affinity (kJ/mol) |
| --- | --- | --- |
| Fc1[nH+]c(-c2ccccc2)co1 | N | 863.4 |